Reaction enthalpies from bond strengths, computed (isolated molecules, 298.15 K, bond dissociation enthalpies in kJ/mol, ±2 kJ/mol)

CSCS(=O)(=O)NCF + hydrogen peroxide (OO) → ONCF + CSCS(=O)(=O)O: ΔH -116.1 kJ/mol
  broken: N-S in CSCS(=O)(=O)NCF 317.4, O-O in hydrogen peroxide (OO) 209.5
  formed: N-O in ONCF 265.6, S-O in CSCS(=O)(=O)O 377.4